Isomers, computed (isolated molecules, 298.15 K, ±0.2 kcal/mol):

C7H12N2O2

isomer: enthalpy above the lowest of these (kcal/mol)
- C=CC/C(=N/CC(N)=O)OC: 3.6
- C=CC/C(=N\CC(N)=O)OC: 0.0

C6H13NOS

- CC(C)C/N=C/[S@](C)=O: 0.0
- CC(C)C/N=C\[S@](C)=O: 1.7